## Calculated proton affinities of Cc1c[nH]c(O)n1 (gas phase, 298.15 K, ±0.019 eV)

ion formed: atom | proton affinity (eV)
Cc1c[nH]c(O)[nH+]1: N | 9.746
Cc1c[nH]c([OH2+])n1: O | 7.228